Calculated positions (Å), a relaxed molecule. Atoms in the order of the SMILES, hydrogens last

CC[C@@H]1CC[C@@H](Cl)C1:

Angles: C1–C2–C3 113°, C2–C3–C4 113°, C2–C3–C8 113°, C4–C3–C8 105°, C3–C4–C5 107°, C4–C5–C6 105°, C5–C6–Cl7 110°, C5–C6–C8 103°, Cl7–C6–C8 110°, C3–C8–C6 105°

21
CC[C@@H]1CC[C@@H](Cl)C1
C -1.036 0.966 2.289
C -1.273 0.781 0.797
C 0.008 0.518 0.017
C -0.223 0.371 -1.508
C 0.494 -0.921 -1.939
C 1.471 -1.217 -0.812
Cl 2.957 -0.215 -1.010
C 0.718 -0.779 0.431
H -0.617 0.065 2.739
H -0.335 1.782 2.469
H -1.962 1.198 2.814
H -1.758 1.671 0.391
H -1.962 -0.052 0.629
H 0.694 1.350 0.190
H 0.178 1.233 -2.039
H -1.287 0.318 -1.737
H -0.214 -1.752 -1.985
H 0.986 -0.847 -2.906
H 1.819 -2.245 -0.784
H -0.027 -1.552 0.655
H 1.365 -0.670 1.299